Computed conformers (isolated molecules, atoms numbered as in the SMILES, hydrogens last, from a machine-learned potential, ±0.1 kcal/mol)

C1CC[C@H]2[C@H](C1)C[C@H]1NCCC[C@H]21:

{"conformer": "1", "shape": "differs in other angles", "energy_above_the_lowest_kcal_per_mol": 0.00}
{"conformer": "2", "shape": "differs in other angles", "energy_above_the_lowest_kcal_per_mol": 1.31}
{"conformer": "3", "shape": "differs in other angles", "energy_above_the_lowest_kcal_per_mol": 5.97}
{"conformer": "4", "shape": "differs in other angles", "energy_above_the_lowest_kcal_per_mol": 6.69}

C1CC[C@H]2[C@H](C1)C[C@@H]1NCCC[C@H]21:

{"conformer": "1", "shape": "C13 on C4 equatorial; C7 on C5 equatorial; C7 on C8 equatorial; C4 on C13 axial", "energy_above_the_lowest_kcal_per_mol": 0.00}
{"conformer": "2", "shape": "differs in other angles", "energy_above_the_lowest_kcal_per_mol": 2.34}
{"conformer": "3", "shape": "C13 on C4 equatorial; C7 on C5 equatorial; C7 on C8 axial; C4 on C13 equatorial", "energy_above_the_lowest_kcal_per_mol": 4.29}